# Enthalpies of homolysis, computed (isolated molecules, 298.15 K, from a machine-learned potential, ±0.4 kcal/mol)

## N#CNC(N)=O

| bond | radicals formed | enthalpy of homolysis (kcal/mol) |
| --- | --- | --- |
| C-N | [C]#N + [NH]C(N)=O | 117.7 |
| N-H | N#CNC([NH])=O + [H] | 113.8 |
| C-N | N#CN[C]=O + [NH2] | 104.1 |
| N-H | N#C[N]C(N)=O + [H] | 100.8 |
| C-N | N#C[NH] + N[C]=O | 84.8 |

## NC(=O)NB(O)O

| bond | radicals formed | enthalpy of homolysis (kcal/mol) |
| --- | --- | --- |
| B-O | NC(=O)N[B]O + [OH] | 151.0 |
| B-N | [NH]C(N)=O + O[B]O | 136.5 |
| O-H | NC(=O)NB([O])O + [H] | 122.5 |
| N-H | NC(=O)[N]B(O)O + [H] | 116.3 |
| C-N | N[C]=O + [NH]B(O)O | 111.7 |
| N-H | [NH]C(=O)NB(O)O + [H] | 110.3 |
| C-N | [NH2] + O=[C]NB(O)O | 100.5 |

## NC(=O)NC(F)F

| bond | radicals formed | enthalpy of homolysis (kcal/mol) |
| --- | --- | --- |
| C-F | NC(=O)N[CH]F + [F] | 120.1 |
| N-H | [NH]C(=O)NC(F)F + [H] | 109.8 |
| N-H | NC(=O)[N]C(F)F + [H] | 109.1 |
| C-H | NC(=O)N[C](F)F + [H] | 102.1 |
| C-N | [NH]C(N)=O + F[CH]F | 100.9 |
| C-N | [NH2] + O=[C]NC(F)F | 98.9 |
| C-N | N[C]=O + [NH]C(F)F | 97.3 |

## NC(=O)NC(N)=O

| bond | radicals formed | enthalpy of homolysis (kcal/mol) |
| --- | --- | --- |
| N-H | NC(=O)[N]C(N)=O + [H] | 112.4 |
| N-H | [NH]C(=O)NC(N)=O + [H] | 110.1 |
| C-N | N[C]=O + [NH]C(N)=O | 101.2 |
| C-N | [NH2] + NC(=O)N[C]=O | 99.6 |